Conformers of COc1cnc(OC(F)(F)F)s1, computed (isolated molecules, atoms numbered as in the SMILES, hydrogens last, machine-learned potential, ±0.1 kcal/mol)

conformer  shape                                                 energy above the lowest (kcal/mol)
1          C1-O2-C3-C4 0°; N5-C6-O7-C8 -1°; C6-O7-C8-F9 61°      0.00
2          C1-O2-C3-C4 -1°; N5-C6-O7-C8 103°; C6-O7-C8-F9 69°    0.60
3          C1-O2-C3-C4 -124°; N5-C6-O7-C8 0°; C6-O7-C8-F9 -61°   1.32
4          C1-O2-C3-C4 -178°; N5-C6-O7-C8 179°; C6-O7-C8-F9 60°  3.57